Conformers, calculated (gas phase, atoms numbered as in the SMILES, hydrogens last, machine-learned potential, ±0.4 kJ/mol):

O=C(c1nnon1)[C@H]1CC[C@H]2CCC[C@@H]3CCCC[C@@]32C1:

{"conformer": "1", "shape": "O1-C2-C3-N4 -5°; O1-C2-C8-C9 -20°", "energy_above_the_lowest_kj_per_mol": 0.00}
{"conformer": "2", "shape": "O1-C2-C3-N4 4°; O1-C2-C8-C9 -99°", "energy_above_the_lowest_kj_per_mol": 2.17}
{"conformer": "3", "shape": "O1-C2-C3-N4 -7°; O1-C2-C8-C9 -19°", "energy_above_the_lowest_kj_per_mol": 8.20}
{"conformer": "4", "shape": "O1-C2-C3-N4 -5°; O1-C2-C8-C9 -20°", "energy_above_the_lowest_kj_per_mol": 10.41}
{"conformer": "5", "shape": "O1-C2-C3-N4 7°; O1-C2-C8-C9 -100°", "energy_above_the_lowest_kj_per_mol": 10.92}

O=C(c1nnon1)N(c1cccc2cccnc12)C(F)(F)F:

{"conformer": "1", "shape": "O1-C2-C3-N4 36°; O1-C2-N8-C9 -154°; C2-N8-C9-C10 -131°; C2-N8-C19-F20 176°", "energy_above_the_lowest_kj_per_mol": 0.00}
{"conformer": "2", "shape": "O1-C2-C3-N4 130°; O1-C2-N8-C9 172°; C2-N8-C9-C10 -73°; C2-N8-C19-F20 -177°", "energy_above_the_lowest_kj_per_mol": 8.51}
{"conformer": "3", "shape": "O1-C2-C3-N4 55°; O1-C2-N8-C9 22°; C2-N8-C9-C10 -114°; C2-N8-C19-F20 158°", "energy_above_the_lowest_kj_per_mol": 13.73}
{"conformer": "4", "shape": "O1-C2-C3-N4 -50°; O1-C2-N8-C9 -25°; C2-N8-C9-C10 117°; C2-N8-C19-F20 -156°", "energy_above_the_lowest_kj_per_mol": 13.87}
{"conformer": "5", "shape": "O1-C2-C3-N4 -128°; O1-C2-N8-C9 25°; C2-N8-C9-C10 -117°; C2-N8-C19-F20 -89°", "energy_above_the_lowest_kj_per_mol": 14.89}

O=C(c1nnsn1)[C@]12C[C@H](CO)[C@]13CCC[C@H](F)C[C@H]3CS2:

{"conformer": "1", "shape": "O1-C2-C3-N4 141°; O1-C2-C8-C9 0°; C9-C10-C11-O12 173°; C10-C11-O12-H28 -172°", "energy_above_the_lowest_kj_per_mol": 0.00}
{"conformer": "2", "shape": "O1-C2-C3-N4 143°; O1-C2-C8-C9 0°; C9-C10-C11-O12 -51°; C10-C11-O12-H28 71°", "energy_above_the_lowest_kj_per_mol": 9.59}
{"conformer": "3", "shape": "O1-C2-C3-N4 170°; O1-C2-C8-C9 132°; C9-C10-C11-O12 173°; C10-C11-O12-H28 -173°", "energy_above_the_lowest_kj_per_mol": 10.93}
{"conformer": "4", "shape": "O1-C2-C3-N4 -2°; O1-C2-C8-C9 124°; C9-C10-C11-O12 -174°; C10-C11-O12-H28 -175°", "energy_above_the_lowest_kj_per_mol": 13.77}

O=C(c1nnsn1)[C@]12C[C@H](CO)[C@]13CCC[C@@H](F)C[C@@H]3CS2:

{"conformer": "1", "shape": "O1-C2-C3-N4 112°; O1-C2-C8-C9 13°; C9-C10-C11-O12 178°; C10-C11-O12-H28 -66°", "energy_above_the_lowest_kj_per_mol": 0.00}
{"conformer": "2", "shape": "O1-C2-C3-N4 169°; O1-C2-C8-C9 133°; C9-C10-C11-O12 173°; C10-C11-O12-H28 73°", "energy_above_the_lowest_kj_per_mol": 6.02}
{"conformer": "3", "shape": "O1-C2-C3-N4 -15°; O1-C2-C8-C9 137°; C9-C10-C11-O12 -42°; C10-C11-O12-H28 176°", "energy_above_the_lowest_kj_per_mol": 7.26}
{"conformer": "4", "shape": "O1-C2-C3-N4 159°; O1-C2-C8-C9 -1°; C9-C10-C11-O12 -55°; C10-C11-O12-H28 56°; hydrogen bond O12-H···O1 2.09 Å", "energy_above_the_lowest_kj_per_mol": 7.59}
{"conformer": "5", "shape": "O1-C2-C3-N4 -26°; O1-C2-C8-C9 141°; C9-C10-C11-O12 -41°; C10-C11-O12-H28 -171°", "energy_above_the_lowest_kj_per_mol": 13.80}